Reaction enthalpies from bond strengths (calculated, gas phase, 298.15 K, bond dissociation enthalpies in kcal/mol, from a machine-learned potential, ±0.5 kcal/mol)

CC#CCC(OC)OC + ClCl (chlorine) → COC(CCl)OC + CC#CCl: ΔH -11.2 kcal/mol
  broken: C-C in CC#CCC(OC)OC 125.0, Cl-Cl in ClCl (chlorine) 57.8
  formed: C-Cl in COC(CCl)OC 84.3, C-Cl in CC#CCl 109.7

CCCC(OC)OC + OO (hydrogen peroxide) → O (water) + CCCC(O)(OC)OC: ΔH -75.9 kcal/mol
  broken: H-C in CCCC(OC)OC 96.2, O-O in OO (hydrogen peroxide) 50.1
  formed: H-O in O (water) 118.6, C-O in CCCC(O)(OC)OC 103.6

COC(C)(CCO)OC + ClCl (chlorine) → Cl (hydrogen chloride) + COC(CCl)(CCO)OC: ΔH -25.2 kcal/mol
  broken: H-C in COC(C)(CCO)OC 103.2, Cl-Cl in ClCl (chlorine) 57.8
  formed: H-Cl in Cl (hydrogen chloride) 103.0, C-Cl in COC(CCl)(CCO)OC 83.2

COC(C)(CF)OC + N (ammonia) → CN (methylamine) + COC(CF)OC: ΔH 16.0 kcal/mol
  broken: C-C in COC(C)(CF)OC 88.2, N-H in N (ammonia) 107.2
  formed: C-N in CN (methylamine) 84.2, C-H in COC(CF)OC 95.2

COC(C)(CO)OC + [H][H] (hydrogen) → CO (methanol) + COC(C)OC: ΔH -2.6 kcal/mol
  broken: C-C in COC(C)(CO)OC 85.3, H-H in [H][H] (hydrogen) 104.1
  formed: C-H in CO (methanol) 96.0, C-H in COC(C)OC 96.0